**Acidities, computed (isolated molecules, 298.15 K, ±0.03 eV)**

CSC(NC(=O)c1ccccc1)C(=O)O

ion formed: atom; deprotonation enthalpy (eV)
CSC(NC(=O)c1ccccc1)C(=O)[O-]: O; 14.135
CSC([N-]C(=O)c1ccccc1)C(=O)O: N; 14.328
CS[C-](NC(=O)c1ccccc1)C(=O)O: C; 15.077

CSC(NC(=O)c1ccccc1)C(N)=O

CSC([N-]C(=O)c1ccccc1)C(N)=O: N; 14.732
CSC(NC(=O)c1ccccc1)C([NH-])=O: N; 14.978
CS[C-](NC(=O)c1ccccc1)C(N)=O: C; 15.294

CSC(NC(=O)c1ccccc1)C1CC1

CSC([N-]C(=O)c1ccccc1)C1CC1: N; 14.983

CSC(NC(=O)c1ccccc1)N(C)C

CSC([N-]C(=O)c1ccccc1)N(C)C: N; 14.943

CSC(NC(=O)c1ccccc1)OC(C)=O

CSC([N-]C(=O)c1ccccc1)OC(C)=O: N; 14.740
[CH2-]C(=O)OC(NC(=O)c1ccccc1)SC: C; 15.341

CSC(NC(=O)c1ccccc1)SC

CSC([N-]C(=O)c1ccccc1)SC: N; 14.765

CSC(O)NC(=O)c1ccccc1

CSC(O)[N-]C(=O)c1ccccc1: N; 14.675
CSC([O-])NC(=O)c1ccccc1: O; 14.965

CSC(S)NC(=O)c1ccccc1

CSC([S-])NC(=O)c1ccccc1: S; 14.508
CSC(S)[N-]C(=O)c1ccccc1: N; 14.668